## Computed bond lengths and angles (isolated molecules, atoms numbered as in the SMILES, hydrogens last)

### C#C[C@]1(Cl)[C@H]([N+](=O)[O-])[C@H]1NS(=O)(=O)c1ccccn1

bond,length (Å)
C1#C2,1.203
C2-C3,1.432
C3-Cl4,1.759
C3-C5,1.522
C5-N6,1.461
N6=O7,1.220
N6-O8,1.223
C5-C9,1.509
C9-N10,1.424
N10-S11,1.643
S11=O12,1.420
S11=O13,1.425
S11-C14,1.782
C14:C15,1.386
C15:C16,1.391
C16:C17,1.386
C17:C18,1.393
C18:N19,1.333
C9-C3,1.502
N19:C14,1.331

angle,value (degrees)
C1-C2-C3,179.3
C2-C3-Cl4,114.1
C2-C3-C5,121.8
C2-C3-C9,120.1
Cl4-C3-C5,113.5
Cl4-C3-C9,117.0
C5-C3-C9,59.8
C3-C5-N6,120.3
C3-C5-C9,59.4
N6-C5-C9,119.1
C5-N6-O7,118.0
C5-N6-O8,116.1
O7-N6-O8,125.9
C5-C9-N10,121.3

### C#C[C@]1(Cl)[C@@H](NS(=O)(=O)c2ccccn2)[C@H]1[N+](=O)[O-]

bond,length (Å)
C1#C2,1.204
C2-C3,1.436
C3-Cl4,1.747
C3-C5,1.506
C5-N6,1.419
N6-S7,1.639
S7=O8,1.423
S7=O9,1.423
S7-C10,1.780
C10:C11,1.386
C11:C12,1.391
C12:C13,1.387
C13:C14,1.392
C14:N15,1.333
C5-C16,1.513
C16-N17,1.456
N17=O18,1.221
N17-O19,1.224
C16-C3,1.533
N15:C10,1.331

angle,value (degrees)
C1-C2-C3,178.2
C2-C3-Cl4,114.0
C2-C3-C5,118.4
C2-C3-C16,115.4
Cl4-C3-C5,118.8
Cl4-C3-C16,120.1
C5-C3-C16,59.7
C3-C5-N6,119.9
C3-C5-C16,61.0
N6-C5-C16,123.9
C5-N6-S7,118.9
N6-S7-O8,106.4
N6-S7-O9,106.3
N6-S7-C10,105.6

### C#C[C@@]1(Cl)[C@H]([N+](=O)[O-])[C@H]1NS(=O)(=O)c1ccccn1

bond,length (Å)
C1#C2,1.204
C2-C3,1.434
C3-Cl4,1.750
C3-C5,1.515
C5-N6,1.468
N6=O7,1.221
N6-O8,1.220
C5-C9,1.489
C9-N10,1.428
N10-S11,1.642
S11=O12,1.421
S11=O13,1.426
S11-C14,1.780
C14:C15,1.386
C15:C16,1.390
C16:C17,1.387
C17:C18,1.392
C18:N19,1.333
C9-C3,1.516
N19:C14,1.330

angle,value (degrees)
C1-C2-C3,179.2
C2-C3-Cl4,114.6
C2-C3-C5,117.2
C2-C3-C9,120.0
Cl4-C3-C5,118.7
Cl4-C3-C9,116.5
C5-C3-C9,58.8
C3-C5-N6,119.1
C3-C5-C9,60.6
N6-C5-C9,118.9
C5-N6-O7,118.7
C5-N6-O8,115.5
O7-N6-O8,125.9
C5-C9-N10,117.1